Bond dissociation enthalpy by substituent (computed, isolated molecules, 298.15 K, ±0.02 eV):

substituent	molecule	product	bond dissociation enthalpy (eV)
methylthio	C#Cc1ccc(SC)o1	C#Cc1[c]cc(SC)o1 + [H]	5.211
benzyl	C#Cc1ccc(Cc2ccccc2)o1	C#Cc1[c]cc(Cc2ccccc2)o1 + [H]	5.214
methyl	C#Cc1ccc(C)o1	C#Cc1[c]cc(C)o1 + [H]	5.216
methylsulfonyl	C#Cc1ccc(S(C)(=O)=O)o1	C#Cc1[c]cc(S(C)(=O)=O)o1 + [H]	5.242
cyano	C#Cc1ccc(C#N)o1	C#Cc1[c]cc(C#N)o1 + [H]	5.257

substituent	molecule	product	bond dissociation enthalpy (eV)
mercapto	COC(=O)N1CC(S)CC1=O	COC(=O)N1[CH]C(S)CC1=O + [H]	4.067
benzyl	COC(=O)N1CC(Cc2ccccc2)CC1=O	COC(=O)N1[CH]C(Cc2ccccc2)CC1=O + [H]	4.099
formyl	COC(=O)N1CC(C=O)CC1=O	COC(=O)N1[CH]C(C=O)CC1=O + [H]	4.119
cyano	COC(=O)N1CC(C#N)CC1=O	COC(=O)N1[CH]C(C#N)CC1=O + [H]	4.177
ethynyl	C#CC1CC(=O)N(C(=O)OC)C1	C#CC1[CH]N(C(=O)OC)C(=O)C1 + [H]	4.186

substituent	molecule	product	bond dissociation enthalpy (eV)
methylsulfonyl	CS(=O)(=O)CC(O)CCO	CS(=O)(=O)C[CH]O + [CH2]CO	3.716
methylthio	CSCC(O)CCO	CSC[CH]O + [CH2]CO	3.740
methoxy	COCC(O)CCO	COC[CH]O + [CH2]CO	3.805
amino	NCC(O)CCO	NC[CH]O + [CH2]CO	3.826
acetyl	CC(=O)CC(O)CCO	CC(=O)C[CH]O + [CH2]CO	3.852